Calculated electron affinities of radicals (gas phase, 298.15 K, from a machine-learned potential, ±0.6 kcal/mol)

radical: anion; electron affinity (kcal/mol)
CS[C]1CC(Cc2ccccc2)OC1=O: CS[C-]1CC(Cc2ccccc2)OC1=O; 41.3